**Bonds broken and formed (calculated, isolated molecules, 298.15 K, bond dissociation enthalpies in kJ/mol, machine-learned potential, ±2 kJ/mol)**

COCOCOCCl + hydrogen chloride, Cl → COCOCOC(Cl)Cl + hydrogen, [H][H]
Broken: C-H in COCOCOCCl 411, Cl-H in hydrogen chloride, Cl 431
Formed: C-Cl in COCOCOC(Cl)Cl 328, H-H in hydrogen, [H][H] 435
ΔH = 842 - 763 = 79 kJ/mol